## Geometry, computed (gas phase, Å, at the energy minimum)

### C1CCC[C@]23CCNC[C@H]2CC[C@H]3CC1, C14H25N

40
C14H25N
C 1.493 2.548 0.981
C 2.264 1.723 -0.058
C 1.473 1.427 -1.335
C 0.003 1.027 -1.180
C -0.374 -0.162 -0.281
C 0.578 -1.352 -0.474
C 0.405 -2.016 -1.839
N -0.955 -2.473 -2.100
C -1.907 -1.377 -1.965
C -1.813 -0.608 -0.648
C -2.322 -1.398 0.567
C -1.466 -0.930 1.754
C -0.559 0.194 1.221
C 0.674 0.363 2.113
C 1.213 1.785 2.275
H 2.046 3.455 1.231
H 0.549 2.888 0.554
H 3.181 2.241 -0.345
H 2.589 0.786 0.396
H 2.000 0.657 -1.904
H 1.485 2.320 -1.966
H -0.580 1.886 -0.837
H -0.362 0.824 -2.189
H 1.615 -1.038 -0.348
H 0.387 -2.105 0.297
H 0.674 -1.315 -2.634
H 1.079 -2.869 -1.928
H -1.187 -3.208 -1.443
H -1.737 -0.699 -2.805
H -2.916 -1.777 -2.087
H -2.413 0.304 -0.744
H -2.204 -2.472 0.406
H -3.385 -1.222 0.726
H -2.063 -0.578 2.594
H -0.848 -1.746 2.132
H -1.137 1.127 1.241
H 1.463 -0.308 1.770
H 0.414 0.009 3.114
H 0.507 2.362 2.877
H 2.136 1.727 2.859

Rotational constants (GHz): 0.983, 0.511, 0.406

### C1CCC[C@]23CCNC[C@H]2CC[C@@H]3CC1, C14H25N

40
C14H25N
C 1.915 0.318 2.685
C 0.900 -0.761 3.069
C -0.226 -0.946 2.058
C 0.277 -1.135 0.620
C -0.358 -0.174 -0.383
C -1.854 -0.499 -0.553
C -2.092 -1.781 -1.347
N -1.451 -1.781 -2.657
C -0.021 -1.517 -2.544
C 0.336 -0.254 -1.758
C -0.038 1.055 -2.467
C -0.443 2.044 -1.354
C -0.208 1.322 -0.006
C 1.142 1.737 0.606
C 1.330 1.625 2.132
H 2.630 -0.075 1.959
H 2.502 0.548 3.576
H 0.459 -0.507 4.036
H 1.430 -1.706 3.211
H -0.874 -0.069 2.102
H -0.848 -1.788 2.363
H 1.359 -0.996 0.585
H 0.109 -2.163 0.296
H -2.353 0.322 -1.076
H -2.324 -0.571 0.431
H -1.711 -2.645 -0.797
H -3.161 -1.945 -1.485
H -1.882 -1.070 -3.236
H 0.432 -2.387 -2.062
H 0.400 -1.459 -3.549
H 1.417 -0.264 -1.584
H 0.795 1.426 -3.064
H -0.869 0.896 -3.158
H -1.492 2.320 -1.457
H 0.128 2.970 -1.404
H -0.991 1.612 0.702
H 1.268 2.794 0.363
H 1.965 1.222 0.100
H 0.385 1.855 2.633
H 2.016 2.425 2.416

Rotational constants (GHz): 1.017, 0.479, 0.388